**Bonds broken and formed (computed, isolated molecules, 298.15 K, bond dissociation enthalpies in kJ/mol, machine-learned potential, ±2 kJ/mol)**

C=CCC=CCC=C + ammonia, N → C=CCC=CN + propene, C=CC; broken C-C in C=CCC=CCC=C 361.4, N-H in ammonia, N 448.6; formed C-N in C=CCC=CN 428.6, C-H in propene, C=CC 365.6; ΔH 810.0 - 794.2 = 15.8 kJ/mol